# Geometry, computed (isolated molecules, Å, at the energy minimum)

41
C14H22N2O3
C -1.71 3.26 2.56
C 2.53 -0.04 -1.22
H 0.12 0.75 -2.96
H 0.46 1.53 3.80
C -1.24 -3.93 -3.45
C 1.33 0.53 0.73
C 1.23 0.23 2.22
H 0.40 0.21 0.24
H -0.52 -5.87 -4.03
H -1.15 -3.48 -4.44
O 2.44 -0.16 0.18
H -2.27 -5.70 -4.05
C 1.42 -0.69 -1.95
C -0.74 3.20 1.39
C 1.45 2.05 0.69
C -1.37 -5.43 -3.51
H -1.24 3.82 3.37
H -2.09 1.83 4.14
O -0.05 -3.64 -2.70
O 1.33 -2.08 -1.89
H -0.54 4.20 1.00
H -1.17 2.61 0.58
H -1.25 -0.03 2.93
H 2.23 0.36 2.66
C 0.57 2.55 1.86
H 2.50 2.30 0.86
H 2.56 1.01 -1.53
H -2.09 -3.46 -2.95
H 0.90 -0.78 2.44
N -0.39 -1.34 -3.13
C 0.38 -0.26 -2.70
H -3.05 1.55 2.69
C 0.28 1.30 2.74
C -2.06 1.84 3.05
H 3.48 -0.51 -1.49
H -1.43 -5.85 -2.51
H -2.62 3.80 2.29
N -1.10 0.88 2.51
H 1.12 3.29 2.45
H 1.14 2.49 -0.26
C 0.23 -2.35 -2.61

Structure: CCOc1ncc(CO[C@@H]2C[C@H]3CCCN[C@H]3C2)o1